Tautomeric equilibria, computed (isolated molecules, 298.15 K, ±0.4 kcal/mol)

tautomer A,tautomer B,ΔH (A to B) (kcal/mol),ΔG (A to B) (kcal/mol)
C#Cc1ccc(N)nc1,C#Cc1ccc(=N)[nH]c1,13.6,13.7
CC(C)CC=CC(N)=O,CC(C)CC=CC(=N)O,8.9,9.1
C=C(C)C(=N)CC(N)=O,C=C(C)C(N)=CC(=N)O,9.3,10.0
C=C(C)C(=N)CC(N)=O,C=C(C)C(=N)C=C(N)O,7.4,8.2
C=C(C)C(=N)CC(N)=O,C=C(C)C(N)=CC(N)=O,-4.8,-4.5
C=C(C)C(=N)CC(N)=O,C=C(C)C(=N)CC(=N)O,13.3,13.5
CC(O)C(=O)CC=O,CC(O)=C(O)C=CO,12.9,13.2
CC(O)C(=O)CC=O,CC(O)C(O)=CC=O,-1.6,-0.3
CC(O)C(=O)CC=O,C=C(O)C(O)CC=O,9.0,9.8
CC(O)C(=O)CC=O,CC(O)C(=O)C=CO,-4.7,-3.5
NNC(=S)NCF,NN=C(S)NCF,8.9,9.1
NNC(=S)NCF,NNC(S)=NCF,12.0,12.4
N#CCC(=O)CC1CC1,N#CC=C(O)CC1CC1,3.1,3.3
N#CCC(=O)CC1CC1,N#CCC(O)=CC1CC1,7.5,7.8